Reaction enthalpies from bond strengths (calculated, gas phase, 298.15 K, bond dissociation enthalpies in kJ/mol, from a machine-learned potential, ±2 kJ/mol):

OC(C=CCc1ccccc1)Cc1ccccc1 + N → NCC(O)C=CCc1ccccc1 + c1ccccc1; broken C-C in OC(C=CCc1ccccc1)Cc1ccccc1 443.8, N-H in N 448.6; formed C-N in NCC(O)C=CCc1ccccc1 372.7, C-H in c1ccccc1 471.0; ΔH 892.4 - 843.7 = 48.7 kJ/mol

CCC(F)(F)F + CCl → C + CC(Cl)C(F)(F)F; broken H-C in CCC(F)(F)F 426.1, C-Cl in CCl 349.7; formed H-C in C 438.0, C-Cl in CC(Cl)C(F)(F)F 342.8; ΔH 775.8 - 780.8 = -5.0 kJ/mol